**Calculated electron affinities of radicals (gas phase, 298.15 K, ±0.4 kcal/mol)**

radical,anion,electron affinity (kcal/mol)
O=[N+]([O-])CC([S])=S,O=[N+]([O-])CC(=S)[S-],78.0
[O]B(O)CC=S,[O-]B(O)CC=S,81.7
[O]C(=S)CCl,[O-]C(=S)CCl,74.7
[O]C(=S)Cc1ccccc1,[O-]C(=S)Cc1ccccc1,68.3